Computed bond strengths of CC(=O)COc1cccc(Cl)c1 (isolated molecules, 298.15 K, ±0.02 eV):

bond: radicals formed | bond dissociation enthalpy (eV)
- C-C: [CH3] + O=[C]COc1cccc(Cl)c1 | 3.736
- C-C: C[C]=O + [CH2]Oc1cccc(Cl)c1 | 3.478
- C-O: [CH2]C(C)=O + [O]c1cccc(Cl)c1 | 2.628
- C-O: CC(=O)C[O] + Clc1c[c]ccc1 | 4.377
- C-Cl: CC(=O)COc1c[c]ccc1 + [Cl] | 4.192
- C-H: [CH2]C(=O)COc1cccc(Cl)c1 + [H] | 4.161
- C-H: CC(=O)[CH]Oc1cccc(Cl)c1 + [H] | 3.774
- C-H: CC(=O)COc1[c]ccc(Cl)c1 + [H] | 4.924
- C-H: CC(=O)COc1c[c]cc(Cl)c1 + [H] | 4.898
- C-H: CC(=O)COc1cc[c]c(Cl)c1 + [H] | 5.011
- C-H: CC(=O)COc1[c]c(Cl)ccc1 + [H] | 4.978